Electron affinities of radicals, computed (gas phase, 298.15 K, ±0.5 kcal/mol):

| radical | anion | electron affinity (kcal/mol) |
| --- | --- | --- |
| [C]#CC(O)(CNC(C)=O)OC | [C-]#CC(O)(CNC(C)=O)OC | 83.3 |
| C#CC([O])(CNC(C)=O)OC | C#CC([O-])(CNC(C)=O)OC | 77.3 |
| C#CC(O)(C[N]C(C)=O)OC | C#CC(O)(C[N-]C(C)=O)OC | 76.3 |
| C#CC(O)(CNC([CH2])=O)OC | C#CC(O)(CNC([CH2-])=O)OC | 50.4 |